## Conformers, calculated (gas phase, atoms numbered as in the SMILES, hydrogens last, ±0.1 kcal/mol)

### CC(C)[C@H]1CCC(=O)[C@@H](C(N)=O)C1

conformer: shape | energy above the lowest (kcal/mol)
1: C1-C2-C4-C5 56°; C7-C9-C10-N11 16°; C9-C10-N11-H27 -13°; hydrogen bond N11-H···O8 1.93 Å | 0.00
2: C1-C2-C4-C5 165°; C7-C9-C10-N11 13°; C9-C10-N11-H27 -177°; hydrogen bond N11-H···O8 1.92 Å | 0.07
3: C1-C2-C4-C5 -58°; C7-C9-C10-N11 15°; C9-C10-N11-H27 -12°; hydrogen bond N11-H···O8 1.92 Å | 0.12

### CC(C)[C@H]1CCC(=O)[C@H](C=O)C1

1: C1-C2-C4-C5 -179°; C7-C9-C10-O11 -126° | 0.00
2: C1-C2-C4-C5 69°; C7-C9-C10-O11 -128° | 0.00
3: C1-C2-C4-C5 171°; C7-C9-C10-O11 -129° | 0.00
4: C1-C2-C4-C5 -67°; C7-C9-C10-O11 -4° | 0.49
5: C1-C2-C4-C5 179°; C7-C9-C10-O11 -131° | 0.88

### CC(C)[C@H]1CCC(=O)[C@H](CN)C1

1: C1-C2-C4-C5 168°; C7-C9-C10-N11 63°; C9-C10-N11-H28 -56° | 0.00
2: C1-C2-C4-C5 70°; C7-C9-C10-N11 62°; C9-C10-N11-H28 -58° | 0.00
3: C1-C2-C4-C5 179°; C7-C9-C10-N11 66°; C9-C10-N11-H28 -73° | 0.29
4: C1-C2-C4-C5 -180°; C7-C9-C10-N11 174°; C9-C10-N11-H28 174° | 0.36
5: C1-C2-C4-C5 168°; C7-C9-C10-N11 175°; C9-C10-N11-H28 -56° | 0.63